Conformers, calculated (isolated molecules, atoms numbered as in the SMILES, hydrogens last, machine-learned potential, ±0.004 eV):

C=CCOc1cnsn1:

conformer: shape | relative energy (eV)
1: C1-C2-C3-O4 124°; C2-C3-O4-C5 178°; C3-O4-C5-C6 -179° | 0.000
2: C1-C2-C3-O4 0°; C2-C3-O4-C5 179°; C3-O4-C5-C6 180° | 0.001
3: C1-C2-C3-O4 118°; C2-C3-O4-C5 78°; C3-O4-C5-C6 180° | 0.007
4: C1-C2-C3-O4 117°; C2-C3-O4-C5 -80°; C3-O4-C5-C6 172° | 0.010
5: C1-C2-C3-O4 0°; C2-C3-O4-C5 180°; C3-O4-C5-C6 0° | 0.165

C/C=C\N(C)CCOC:

1: C2-C3-N4-C5 -174°; C3-N4-C6-C7 51°; N4-C6-C7-O8 63°; C6-C7-O8-C9 -176° | 0.000
2: C2-C3-N4-C5 171°; C3-N4-C6-C7 -51°; N4-C6-C7-O8 -62°; C6-C7-O8-C9 177° | 0.000
3: C2-C3-N4-C5 0°; C3-N4-C6-C7 73°; N4-C6-C7-O8 68°; C6-C7-O8-C9 -177° | 0.004
4: C2-C3-N4-C5 163°; C3-N4-C6-C7 -67°; N4-C6-C7-O8 178°; C6-C7-O8-C9 180° | 0.033
5: C2-C3-N4-C5 -4°; C3-N4-C6-C7 76°; N4-C6-C7-O8 -180°; C6-C7-O8-C9 180° | 0.034

COC(=O)/C=C/[C@@H]1C[C@H]1CO:

1: C1-O2-C3-O4 0°; O2-C3-C5-C6 -179°; C5-C6-C7-C8 73°; C8-C9-C10-O11 154°; C9-C10-O11-H23 -52° | 0.000
2: C1-O2-C3-O4 0°; O2-C3-C5-C6 -179°; C5-C6-C7-C8 38°; C8-C9-C10-O11 -84°; C9-C10-O11-H23 55° | 0.002
3: C1-O2-C3-O4 0°; O2-C3-C5-C6 -180°; C5-C6-C7-C8 76°; C8-C9-C10-O11 -84°; C9-C10-O11-H23 53° | 0.006
4: C1-O2-C3-O4 0°; O2-C3-C5-C6 -179°; C5-C6-C7-C8 27°; C8-C9-C10-O11 145°; C9-C10-O11-H23 59° | 0.025
5: C1-O2-C3-O4 0°; O2-C3-C5-C6 180°; C5-C6-C7-C8 71°; C8-C9-C10-O11 37°; C9-C10-O11-H23 83° | 0.051

COC(=O)/C=C\[C@@H]1C[C@@H]1CO:

1: C1-O2-C3-O4 -1°; O2-C3-C5-C6 165°; C5-C6-C7-C8 165°; C8-C9-C10-O11 -155°; C9-C10-O11-H23 33°; hydrogen bond O11-H···O4 2.04 Å | 0.000
2: C1-O2-C3-O4 0°; O2-C3-C5-C6 176°; C5-C6-C7-C8 -153°; C8-C9-C10-O11 -148°; C9-C10-O11-H23 52° | 0.003
3: C1-O2-C3-O4 0°; O2-C3-C5-C6 180°; C5-C6-C7-C8 -152°; C8-C9-C10-O11 86°; C9-C10-O11-H23 -51° | 0.047
4: C1-O2-C3-O4 0°; O2-C3-C5-C6 180°; C5-C6-C7-C8 -152°; C8-C9-C10-O11 -16°; C9-C10-O11-H23 -177° | 0.070
5: C1-O2-C3-O4 -1°; O2-C3-C5-C6 -27°; C5-C6-C7-C8 172°; C8-C9-C10-O11 -153°; C9-C10-O11-H23 43° | 0.076

COC(=O)/C=C\[C@@H]1C[C@H]1CO:

1: C1-O2-C3-O4 0°; O2-C3-C5-C6 172°; C5-C6-C7-C8 177°; C8-C9-C10-O11 145°; C9-C10-O11-H23 -52°; hydrogen bond O11-H···O4 2.06 Å | 0.000
2: C1-O2-C3-O4 0°; O2-C3-C5-C6 -180°; C5-C6-C7-C8 -148°; C8-C9-C10-O11 -85°; C9-C10-O11-H23 54° | 0.092
3: C1-O2-C3-O4 -1°; O2-C3-C5-C6 -18°; C5-C6-C7-C8 -177°; C8-C9-C10-O11 143°; C9-C10-O11-H23 -43° | 0.117
4: C1-O2-C3-O4 0°; O2-C3-C5-C6 178°; C5-C6-C7-C8 -150°; C8-C9-C10-O11 27°; C9-C10-O11-H23 162° | 0.151

O=C=C(CCC(=O)O)c1ccco1:

1: C2-C3-C4-C5 100°; C3-C4-C5-C6 -70°; C4-C5-C6-O7 -13°; C5-C6-O8-H18 179°; C2-C3-C9-C10 178° | 0.000
2: C2-C3-C4-C5 108°; C3-C4-C5-C6 176°; C4-C5-C6-O7 -2°; C5-C6-O8-H18 -180°; C2-C3-C9-C10 173° | 0.041
3: C2-C3-C4-C5 -102°; C3-C4-C5-C6 69°; C4-C5-C6-O7 13°; C5-C6-O8-H18 -179°; C2-C3-C9-C10 0° | 0.041
4: C2-C3-C4-C5 107°; C3-C4-C5-C6 174°; C4-C5-C6-O7 -9°; C5-C6-O8-H18 179°; C2-C3-C9-C10 174° | 0.042
5: C2-C3-C4-C5 103°; C3-C4-C5-C6 -61°; C4-C5-C6-O7 142°; C5-C6-O8-H18 -180°; C2-C3-C9-C10 177° | 0.056